Computed electron affinities of radicals (isolated molecules, 298.15 K, machine-learned potential, ±0.5 kcal/mol):

radical: anion; electron affinity (kcal/mol)
[O]C(=O)CC1C=CC1: O=C([O-])CC1C=CC1; 78.9
O=C(O)[CH]C1C=CC1: O=C(O)[CH-]C1C=CC1; 41.2
CC(=O)[C](NN)C(=O)O: CC(=O)[C-](NN)C(=O)O; 61.7
[CH2]C(=O)CCCl: [CH2-]C(=O)CCCl; 50.1